Calculated conformers (isolated molecules, atoms numbered as in the SMILES, hydrogens last, ±0.1 kcal/mol):

O=C(O)[C@H]1CCC[C@@H]2NCCC[C@H]2S1

conformer	shape	energy above the lowest (kcal/mol)
1	O1-C2-O3-H15 -2°; O1-C2-C4-C5 -5°; C7 on C8 equatorial; S14 on C13 equatorial	0.00
2	O1-C2-O3-H15 -2°; O1-C2-C4-C5 -35°; C7 on C8 equatorial; S14 on C13 equatorial	0.52
3	O1-C2-O3-H15 1°; O1-C2-C4-C5 129°; C7 on C8 equatorial; S14 on C13 equatorial	1.52
4	O1-C2-O3-H15 178°; O1-C2-C4-C5 72°; C7 on C8 equatorial; S14 on C13 equatorial	1.64
5	O1-C2-O3-H15 -174°; O1-C2-C4-C5 13°; C7 on C8 equatorial; S14 on C13 equatorial	1.87

CCc1ccc(B(O)O)cc1

conformer	shape	energy above the lowest (kcal/mol)
1	C1-C2-C3-C4 -89°; C5-C6-B7-O8 -1°; C6-B7-O8-H19 -180°; C6-B7-O9-H20 0°	0.00
2	C1-C2-C3-C4 -91°; C5-C6-B7-O8 2°; C6-B7-O8-H19 -180°; C6-B7-O9-H20 -180°	2.13
3	C1-C2-C3-C4 -90°; C5-C6-B7-O8 0°; C6-B7-O8-H19 0°; C6-B7-O9-H20 0°	2.88

C[Si](C)(C)c1ccnc(/N=C/[C@H]2CC[C@@H]2OC(F)(F)F)c1C=O

conformer	shape	energy above the lowest (kcal/mol)
1	C1-Si2-C5-C6 0°; N8-C9-N10-C11 -34°; N10-C11-C12-C13 -96°; C14-C15-O16-C17 175°; C15-O16-C17-F18 -59°	0.00
2	C1-Si2-C5-C6 -1°; N8-C9-N10-C11 -33°; N10-C11-C12-C13 -104°; C14-C15-O16-C17 91°; C15-O16-C17-F18 64°	0.37
3	C1-Si2-C5-C6 114°; N8-C9-N10-C11 -35°; N10-C11-C12-C13 -104°; C14-C15-O16-C17 95°; C15-O16-C17-F18 -55°	0.37
4	C1-Si2-C5-C6 -2°; N8-C9-N10-C11 -29°; N10-C11-C12-C13 -1°; C14-C15-O16-C17 170°; C15-O16-C17-F18 179°	0.68

COC[C@H](Br)CP(C)C

conformer	shape	energy above the lowest (kcal/mol)
1	C1-O2-C3-C4 -177°; O2-C3-C4-Br5 -178°; C3-C4-C6-P7 57°; C4-C6-P7-C8 101°	0.00
2	C1-O2-C3-C4 -180°; O2-C3-C4-Br5 -175°; C3-C4-C6-P7 -171°; C4-C6-P7-C8 162°	0.06
3	C1-O2-C3-C4 -177°; O2-C3-C4-Br5 71°; C3-C4-C6-P7 -63°; C4-C6-P7-C8 95°	0.26
4	C1-O2-C3-C4 179°; O2-C3-C4-Br5 -174°; C3-C4-C6-P7 -171°; C4-C6-P7-C8 76°	0.59
5	C1-O2-C3-C4 79°; O2-C3-C4-Br5 -176°; C3-C4-C6-P7 -168°; C4-C6-P7-C8 76°	1.32

CC#C/C=N/CN

conformer	shape	energy above the lowest (kcal/mol)
1	C4-N5-C6-N7 -124°; N5-C6-N7-H14 -57°	0.00
2	C4-N5-C6-N7 124°; N5-C6-N7-H14 -60°	0.00
3	C4-N5-C6-N7 -121°; N5-C6-N7-H14 -172°	2.58

CC#C/C=N\CN

conformer	shape	energy above the lowest (kcal/mol)
1	C4-N5-C6-N7 179°; N5-C6-N7-H14 -59°	0.00
2	C4-N5-C6-N7 150°; N5-C6-N7-H14 55°	2.38
3	C4-N5-C6-N7 -151°; N5-C6-N7-H14 -173°	2.38
4	C4-N5-C6-N7 -81°; N5-C6-N7-H14 79°	3.65